Heats of reaction (calculated, gas phase, 298.15 K, ±0.9 kcal/mol)

reaction: type; reaction enthalpy (kcal/mol)
acetic acid, CC(=O)O + COC(=O)c1cocc1N = COC(=O)c1cocc1NC(C)=O + water, O: reverse of the hydrolysis of the C(=O)-N bond; -6.2
COC(=O)c1coc(Cl)c1NC(C)=O + hydrogen chloride, Cl = COC(=O)c1cocc1NC(C)=O + chlorine, ClCl: reverse of the chlorination of the aromatic ring; 20.6
COC(=O)c1cocc1NC(=O)CCl + hydrogen chloride, Cl = COC(=O)c1cocc1NC(C)=O + chlorine, ClCl: reverse of the chlorination of a saturated carbon; 25.9
ethane, CC + COC(=O)c1cocc1NC=O = COC(=O)c1cocc1NC(C)=O + methane, C: reverse of the exchange of groups with methane; -9.1
CC(=O)Nc1cocc1C(=O)OCCl + hydrogen chloride, Cl = COC(=O)c1cocc1NC(C)=O + chlorine, ClCl: reverse of the chlorination of a saturated carbon; 27.8
CC(=O)Nc1cocc1C(=O)O + methanol, CO = COC(=O)c1cocc1NC(C)=O + water, O: reverse of the hydrolysis of the C(=O)-O bond; -5.0
COC(=O)c1c(NC(C)=O)coc1Cl + hydrogen chloride, Cl = COC(=O)c1cocc1NC(C)=O + chlorine, ClCl: reverse of the chlorination of the aromatic ring; 25.4
COC(=O)c1c(NC(C)=O)coc1[N+](=O)[O-] + water, O = COC(=O)c1cocc1NC(C)=O + nitric acid, O[N+](=O)[O-]: reverse of the nitration of the aromatic ring with nitric acid; 18.5
C#CC1(Cl)CC2(C(=O)O)OCC2O1 + Oc1nnn[nH]1 = C#CC1(Cl)CC2(C(=O)Oc3nnn[nH]3)OCC2O1 + water, O: reverse of the hydrolysis of the C(=O)-O bond; 5.6
C#CC1(O)CC2(C(=O)Oc3nnn[nH]3)OCC2O1 + hydrogen chloride, Cl = C#CC1(Cl)CC2(C(=O)Oc3nnn[nH]3)OCC2O1 + water, O: reverse of the exchange of chlorine for hydroxyl; 3.3
acetylene, C#C + CC1(Cl)CC2(C(=O)Oc3nnn[nH]3)OCC2O1 = C#CC1(Cl)CC2(C(=O)Oc3nnn[nH]3)OCC2O1 + methane, C: reverse of the exchange of groups with methane; 2.3
C#CC1(Cl)OC2COC2(C(=O)Oc2nnn[nH]2)C1Cl + hydrogen chloride, Cl = C#CC1(Cl)CC2(C(=O)Oc3nnn[nH]3)OCC2O1 + chlorine, ClCl: reverse of the chlorination of a saturated carbon; 23.2
C=CC1(Cl)CC2(C(=O)Oc3nnn[nH]3)OCC2O1 = C#CC1(Cl)CC2(C(=O)Oc3nnn[nH]3)OCC2O1 + hydrogen, [H][H]: reverse of the hydrogenation of the C#C bond to C=C; 46.6
C#CC1(Cl)CC2(C(=O)Oc3nnn[nH]3)OC(Cl)C2O1 + hydrogen chloride, Cl = C#CC1(Cl)CC2(C(=O)Oc3nnn[nH]3)OCC2O1 + chlorine, ClCl: reverse of the chlorination of a saturated carbon; 30.8
C#CC1(Cl)CC2(C)OCC2O1 + O=COc1nnn[nH]1 = C#CC1(Cl)CC2(C(=O)Oc3nnn[nH]3)OCC2O1 + methane, C: reverse of the exchange of groups with methane; -3.9
C#CC1=CC2(C(=O)Oc3nnn[nH]3)OCC2O1 + hydrogen chloride, Cl = C#CC1(Cl)CC2(C(=O)Oc3nnn[nH]3)OCC2O1: reverse of the loss of hydrogen chloride; -9.9